## Proton affinities, calculated (isolated molecules, 298.15 K, machine-learned potential, ±3 kJ/mol)

### CSc1ccc2ccccc2c1

ion formed: atom, proton affinity (kJ/mol)
C[SH+]c1ccc2ccccc2c1: S, 856.5

### CSc1cccc2ccc(-c3ccccc3)cc12

C[SH+]c1cccc2ccc(-c3ccccc3)cc12: S, 861.4

### CSc1cccc2ccc(C(=O)O)cc12

CSc1cccc2ccc(C(O)=[OH+])cc12: O, 854.8
C[SH+]c1cccc2ccc(C(=O)O)cc12: S, 848.3

### CSc1cccc2ccc(C(C)(C)C)cc12

C[SH+]c1cccc2ccc(C(C)(C)C)cc12: S, 864.4